Conformers of CC(=O)NCOc1cccc(F)c1 (calculated, gas phase, atoms numbered as in the SMILES, hydrogens last, from a machine-learned potential, ±0.4 kJ/mol)

conformer: shape, ΔE (kJ/mol)
1: C1-C2-N4-C5 176°; C2-N4-C5-O6 -119°; N4-C5-O6-C7 74°; C5-O6-C7-C8 7°, 0.00
2: C1-C2-N4-C5 180°; C2-N4-C5-O6 -121°; N4-C5-O6-C7 74°; C5-O6-C7-C8 5°, 0.32
3: C1-C2-N4-C5 175°; C2-N4-C5-O6 -119°; N4-C5-O6-C7 74°; C5-O6-C7-C8 -175°, 0.75
4: C1-C2-N4-C5 -15°; C2-N4-C5-O6 -74°; N4-C5-O6-C7 -180°; C5-O6-C7-C8 -180°, 11.81
5: C1-C2-N4-C5 178°; C2-N4-C5-O6 178°; N4-C5-O6-C7 179°; C5-O6-C7-C8 1°, 15.76